## Calculated enthalpies of homolysis of CC(=O)c1cocc1CO (gas phase, 298.15 K, ±2 kJ/mol)

bond  radicals formed                               enthalpy of homolysis (kJ/mol)
C-H   CC(=O)c1cocc1[CH]O + [H] (hydrogen atom)      347
C-O   [CH2]c1cocc1C(C)=O + [OH] (hydroxyl radical)  358
C-C   [CH3] (methyl radical) + O=[C]c1cocc1CO       364
C-H   [CH2]C(=O)c1cocc1CO + [H] (hydrogen atom)     405
O-H   CC(=O)c1cocc1C[O] + [H] (hydrogen atom)       449
C-C   C[C]=O (acetyl radical) + OCc1[c]coc1         457
C-C   CC(=O)c1[c]coc1 + [CH2]O                      461
C-H   CC(=O)c1[c]occ1CO + [H] (hydrogen atom)       498
C-H   CC(=O)c1co[c]c1CO + [H] (hydrogen atom)       505